Computed electron affinities of radicals (gas phase, 298.15 K, ±3 kJ/mol)

{"radical": "[NH]C1CC2CCCC1C2", "anion": "[NH-]C1CC2CCCC1C2", "electron_affinity_kj_per_mol": 84}
{"radical": "C(#Cc1c2c(cc3cccnc13)CC2)c1cccc2c1N=C[N]2", "anion": "C(#Cc1cccc2[n-]cnc12)c1c2c(cc3cccnc13)CC2", "electron_affinity_kj_per_mol": 318}